# Bond dissociation enthalpy by substituent (calculated, isolated molecules, 298.15 K, ±1.8 kJ/mol)

substituent,molecule,product,bond dissociation enthalpy (kJ/mol)
bromo,Brc1ccc(Br)o1,Brc1[c]cc(Br)o1 + [H],506.5
hydroxy,Oc1ccc(Br)o1,Oc1[c]cc(Br)o1 + [H],509.1
vinyl,C=Cc1ccc(Br)o1,C=Cc1[c]cc(Br)o1 + [H],501.8
methoxy,COc1ccc(Br)o1,COc1[c]cc(Br)o1 + [H],505.6
tert-butyl,CC(C)(C)c1ccc(Br)o1,CC(C)(C)c1[c]cc(Br)o1 + [H],500.3
methylsulfonyl,CS(=O)(=O)c1ccc(Br)o1,CS(=O)(=O)c1[c]cc(Br)o1 + [H],509.1
phenyl,Brc1ccc(-c2ccccc2)o1,Brc1c[c]c(-c2ccccc2)o1 + [H],500.3
ethyl,CCc1ccc(Br)o1,CCc1[c]cc(Br)o1 + [H],501.1
carbamoyl,NC(=O)c1ccc(Br)o1,NC(=O)c1[c]cc(Br)o1 + [H],507.8
hydroxymethyl,OCc1ccc(Br)o1,OCc1[c]cc(Br)o1 + [H],502.1
acetyl,CC(=O)c1ccc(Br)o1,CC(=O)c1[c]cc(Br)o1 + [H],506.5
aminomethyl,NCc1ccc(Br)o1,NCc1[c]cc(Br)o1 + [H],501.2